Geometry (calculated, isolated molecules, Å, at the energy minimum)

O=C(Oc1nnn[nH]1)n1nc2cccc([C@@H](O)c3ncn[nH]3)c2n1, C11H8N10O3:

32
O=C(Oc1nnn[nH]1)n1nc2cccc([C@@H](O)c3ncn[nH]3)c2n1
O 0.1433 2.2007 -2.0639
C -0.0559 2.4436 -0.9134
O -0.4275 3.6159 -0.3805
C -0.6417 4.6689 -1.2064
N -1.0393 5.8225 -0.7538
N -1.1394 6.6077 -1.8623
N -0.8186 5.9617 -2.9293
N -0.4939 4.7146 -2.5352
N 0.0740 1.4888 0.1123
N -0.2358 1.7313 1.3904
C -0.0059 0.5530 1.9710
C -0.1612 0.1615 3.3252
C 0.1472 -1.1360 3.6118
C 0.6113 -2.0616 2.6169
C 0.7692 -1.7148 1.3068
C 1.2975 -2.6690 0.2559
O 1.7134 -3.8735 0.8394
C 0.2711 -2.9703 -0.8025
N -0.2359 -4.1748 -0.9799
C -1.0880 -3.9909 -2.0267
N -1.1307 -2.7606 -2.4966
N -0.2441 -2.1201 -1.6987
C 0.4468 -0.3675 0.9841
N 0.4874 0.2521 -0.1965
H -0.2077 3.9917 -3.1726
H -0.5068 0.8591 4.0719
H 0.0458 -1.4944 4.6261
H 0.8579 -3.0707 2.9115
H 2.1560 -2.1876 -0.2253
H 1.1654 -4.5710 0.4526
H -1.6848 -4.7798 -2.4476
H -0.0692 -1.1304 -1.7845

Rotational constants (GHz): 0.466, 0.126, 0.103

CO/C=C/C=C/SC, C6H10OS:

18
CO/C=C/C=C/SC
C 1.0751 -2.8172 -2.0411
O 0.6536 -3.2351 -0.7563
C 0.1520 -2.2704 0.0416
C 0.0002 -0.9658 -0.2402
C -0.5519 -0.0544 0.7409
C -0.7380 1.2565 0.5201
S -1.5543 2.2983 1.6617
C -0.5091 3.7625 1.5395
H 1.4526 -3.7026 -2.5399
H 0.2394 -2.4017 -2.6063
H 1.8662 -2.0697 -1.9645
H -0.1398 -2.6773 1.0002
H 0.2866 -0.5621 -1.2014
H -0.8352 -0.4675 1.7031
H -0.4562 1.7054 -0.4270
H 0.4868 3.5618 1.9258
H -0.9795 4.5395 2.1369
H -0.4487 4.0999 0.5070

Rotational constants (GHz): 7.236, 0.492, 0.472

C=C[C@@H](OC)OC(=O)N1C[C@](OC(F)(F)F)(C(N)=O)CO1, C10H13F3N2O6:

34
C=C[C@@H](OC)OC(=O)N1C[C@](OC(F)(F)F)(C(N)=O)CO1
C -2.2825 -0.0766 -4.4939
C -1.2387 -0.5974 -3.8572
C -0.3172 0.1936 -2.9866
O -0.8051 1.4590 -2.7913
C 0.1274 2.3521 -2.1904
O -0.2479 -0.5288 -1.7224
C 0.9683 -0.6873 -1.1818
O 2.0091 -0.2712 -1.6123
N 0.8479 -1.5253 -0.0607
C -0.1758 -1.2277 0.9395
C 0.5805 -0.4488 2.0399
O 0.5733 -1.0914 3.3320
C -0.5918 -1.5477 3.8330
F -1.6532 -0.9028 3.3458
F -0.5718 -1.3839 5.1491
F -0.7655 -2.8436 3.5904
C 0.1437 1.0114 2.1454
N 0.2386 1.5686 3.3681
O -0.1794 1.6140 1.1405
C 2.0260 -0.5110 1.5334
O 2.0498 -1.6294 0.6555
H -2.9098 -0.6935 -5.1197
H -2.5239 0.9709 -4.3957
H -0.9885 -1.6463 -3.9486
H 0.7018 0.2148 -3.3801
H 0.2782 2.1073 -1.1405
H -0.3077 3.3432 -2.2697
H 1.0813 2.3222 -2.7195
H -0.9762 -0.6452 0.4987
H -0.5536 -2.1638 1.3375
H 0.4791 1.0247 4.1746
H -0.0215 2.5323 3.4701
H 2.7343 -0.6906 2.3361
H 2.2707 0.3979 0.9809

Rotational constants (GHz): 0.582, 0.170, 0.168

CC(C)(C)c1cc(C#N)ccc1NO, C11H14N2O:

28
CC(C)(C)c1cc(C#N)ccc1NO
C 0.0436 -2.2981 1.0118
C 0.7323 -0.9998 0.5815
C 1.3314 -0.3954 1.8621
C 1.8329 -1.4045 -0.4103
C -0.2585 -0.0213 -0.0620
C -1.6143 -0.3334 -0.1073
C -2.5656 0.5232 -0.6650
C -3.9452 0.1379 -0.6800
N -5.0605 -0.1769 -0.6926
C -2.1657 1.7423 -1.1995
C -0.8256 2.0826 -1.1730
C 0.1249 1.2239 -0.6189
N 1.4861 1.5864 -0.7016
O 1.6673 2.9943 -0.7691
H -0.7129 -2.1273 1.7773
H -0.4206 -2.8070 0.1674
H 0.7941 -2.9667 1.4325
H 2.0056 -1.1174 2.3240
H 0.5385 -0.1647 2.5731
H 1.9021 0.5201 1.7097
H 1.3920 -1.9235 -1.2615
H 2.3989 -0.5629 -0.7989
H 2.5272 -2.0883 0.0798
H -1.9649 -1.2672 0.3011
H -2.8935 2.4147 -1.6290
H -0.4997 3.0283 -1.5730
H 2.0009 1.2904 0.1128
H 2.1494 3.1106 -1.5914

Rotational constants (GHz): 0.903, 0.541, 0.367

CC(=O)c1cocc1C#N, C7H5NO2:

15
CC(=O)c1cocc1C#N
C 0.4782 2.1022 0.2476
C -0.6914 1.3057 -0.2519
O -1.7092 1.8266 -0.6594
C -0.5884 -0.1752 -0.2420
C -1.5848 -1.0019 -0.6538
O -1.2227 -2.3000 -0.5361
C 0.0324 -2.3226 -0.0391
C 0.4824 -1.0556 0.1651
C 1.7649 -0.7222 0.6785
N 2.8083 -0.4421 1.0955
H 1.3651 1.8874 -0.3490
H 0.7154 1.8264 1.2752
H 0.2378 3.1585 0.1906
H -2.5662 -0.8006 -1.0401
H 0.4782 -3.2866 0.1188

Rotational constants (GHz): 1.661, 1.462, 0.781

FC/C=C/C=C/C=C/Oc1ccccc1, C13H13FO:

28
FC/C=C/C=C/C=C/Oc1ccccc1
F 2.5391 -5.7622 3.5297
C 3.1532 -5.0482 2.5009
C 2.1284 -4.4903 1.5821
C 1.9837 -3.1750 1.3648
C 1.0150 -2.6030 0.4564
C 0.8885 -1.2772 0.2513
C -0.0814 -0.6876 -0.6398
C -0.1818 0.6366 -0.8039
O -1.0457 1.1683 -1.7139
C -1.5330 2.4274 -1.4574
C -1.9219 3.1765 -2.5627
C -2.4534 4.4437 -2.3729
C -2.5933 4.9661 -1.0892
C -2.2070 4.2046 0.0052
C -1.6799 2.9272 -0.1691
H 3.8148 -5.7483 1.9906
H 3.7466 -4.2557 2.9552
H 1.4872 -5.2004 1.0722
H 2.6296 -2.4806 1.8940
H 0.3641 -3.2886 -0.0759
H 1.5468 -0.6005 0.7876
H -0.7464 -1.3365 -1.1957
H 0.4419 1.3478 -0.2743
H -1.8003 2.7554 -3.5501
H -2.7546 5.0275 -3.2309
H -3.0050 5.9543 -0.9460
H -2.3235 4.5952 1.0061
H -1.4116 2.3236 0.6857

Rotational constants (GHz): 2.807, 0.128, 0.124